## Reaction enthalpies from bond strengths, calculated (isolated molecules, 298.15 K, bond dissociation enthalpies in kcal/mol, ±0.6 kcal/mol)

CC#Cc1cccc(C=CCN)c1 + [H][H] → CC#Cc1ccccc1 + C=CCN; broken C-C in CC#Cc1cccc(C=CCN)c1 116.7, H-H in [H][H] 104.1; formed C-H in CC#Cc1ccccc1 112.7, C-H in C=CCN 111.3; ΔH 220.8 - 224.0 = -3.2 kcal/mol

CC(=O)CC=Cc1cccc(C(N)=O)c1 + [H][H] → CC(=O)CC=Cc1cccc(C=O)c1 + N; broken C-N in CC(=O)CC=Cc1cccc(C(N)=O)c1 100.1, H-H in [H][H] 104.1; formed C-H in CC(=O)CC=Cc1cccc(C=O)c1 91.0, N-H in N 107.2; ΔH 204.2 - 198.2 = 6.0 kcal/mol